Enthalpies of isomers of C8H13N, computed (gas phase, 298.15 K, ±0.8 kJ/mol):

isomer: enthalpy above the lowest of these (kJ/mol)
C=C/N=C/C=C/C(C)C: 0
C=C/N=C/C=C\C(C)C: 8
C=C/N=C\C=C\C(C)C: 17
C=C/N=C\C=C/C(C)C: 26